**Computed effects of one substituent (isolated molecules, 298.15 K, from a machine-learned potential, ±0.5 kcal/mol)**

Bond dissociation enthalpy

| substituent | molecule | product | bond dissociation enthalpy (kcal/mol) |
| --- | --- | --- | --- |
| phenoxy | CCCC(=O)OC(=O)COc1ccccc1 | CCCC([O])=O + O=[C]COc1ccccc1 | 90.7 |
| amino | CCCC(=O)OC(=O)CN | CCCC([O])=O + NC[C]=O | 89.4 |
| 4-pyridyl | CCCC(=O)OC(=O)Cc1ccncc1 | CCCC([O])=O + O=[C]Cc1ccncc1 | 91.2 |
| H | CCCC(=O)OC(C)=O | CCCC([O])=O + C[C]=O | 89.5 |
| benzyl | CCCC(=O)OC(=O)CCc1ccccc1 | CCCC([O])=O + O=[C]CCc1ccccc1 | 91.2 |
| methoxycarbonyl | CCCC(=O)OC(=O)CC(=O)OC | CCCC([O])=O + COC(=O)C[C]=O | 91.6 |

| substituent | molecule | product | bond dissociation enthalpy (kcal/mol) |
| --- | --- | --- | --- |
| mercapto | CC(=O)CC(=O)S | CC(=O)[CH]C(=O)S + [H] | 91.7 |
| 4-methoxyphenyl | COc1ccc(C(=O)CC(C)=O)cc1 | COc1ccc(C(=O)[CH]C(C)=O)cc1 + [H] | 92.6 |
| H | CC(=O)CC=O | CC(=O)[CH]C=O + [H] | 89.5 |
| hydroxymethyl | CC(=O)CC(=O)CO | CC(=O)[CH]C(=O)CO + [H] | 91.6 |
| benzyl | CC(=O)CC(=O)Cc1ccccc1 | CC(=O)[CH]C(=O)Cc1ccccc1 + [H] | 92.1 |
| 4-(trifluoromethyl)phenyl | CC(=O)CC(=O)c1ccc(C(F)(F)F)cc1 | CC(=O)[CH]C(=O)c1ccc(C(F)(F)F)cc1 + [H] | 94.9 |
| cyano | CC(=O)CC(=O)C#N | CC(=O)[CH]C(=O)C#N + [H] | 91.0 |
| hydroxy | CC(=O)CC(=O)O | CC(=O)[CH]C(=O)O + [H] | 91.2 |

Deprotonation enthalpy

| substituent | molecule | product | deprotonation enthalpy (kcal/mol) |
| --- | --- | --- | --- |
| hydroxymethyl | NC(=O)c1c[nH]c(CO)n1 | NC(=O)c1c[n-]c(CO)n1 | 332.2 |
| isopropyl | CC(C)c1nc(C(N)=O)c[nH]1 | CC(C)c1nc(C(N)=O)c[n-]1 | 338.0 |
| formyl | NC(=O)c1c[nH]c(C=O)n1 | NC(=O)c1c[n-]c(C=O)n1 | 329.2 |
| vinyl | C=Cc1nc(C(N)=O)c[nH]1 | C=Cc1nc(C(N)=O)c[n-]1 | 334.8 |
| ethynyl | C#Cc1nc(C(N)=O)c[nH]1 | C#Cc1nc(C(N)=O)c[n-]1 | 331.8 |
| trifluoromethyl | NC(=O)c1c[nH]c(C(F)(F)F)n1 | NC(=O)c1c[n-]c(C(F)(F)F)n1 | 325.0 |
| hydroxy | NC(=O)c1c[nH]c(O)n1 | NC(=O)c1c[n-]c(O)n1 | 335.8 |
| bromo | NC(=O)c1c[nH]c(Br)n1 | NC(=O)c1c[n-]c(Br)n1 | 328.1 |